Effects of one substituent, calculated (gas phase, 298.15 K, machine-learned potential, ±0.5 kcal/mol):

Bond dissociation enthalpy

substituent: molecule, product, bond dissociation enthalpy (kcal/mol)
carboxymethyl: O=C(O)CCSCc1cccs1, [CH2]CC(=O)O + [S]Cc1cccs1, 76.3
2-oxopropyl: CC(=O)CCSCc1cccs1, [CH2]CC(C)=O + [S]Cc1cccs1, 77.0
trimethylsilyl: C[Si](C)(C)CSCc1cccs1, [CH2][Si](C)(C)C + [S]Cc1cccs1, 75.3
H: CSCc1cccs1, [CH3] + [S]Cc1cccs1, 75.8
4-methylphenyl: Cc1ccc(CSCc2cccs2)cc1, [CH2]c1ccc(C)cc1 + [S]Cc1cccs1, 65.6
4-pyridyl: c1csc(CSCc2ccncc2)c1, [S]Cc1cccs1 + [CH2]c1ccncc1, 66.3
4-nitrophenyl: O=[N+]([O-])c1ccc(CSCc2cccs2)cc1, [CH2]c1ccc([N+](=O)[O-])cc1 + [S]Cc1cccs1, 65.0
phenoxy: c1ccc(OCSCc2cccs2)cc1, [CH2]Oc1ccccc1 + [S]Cc1cccs1, 74.6

chloro: CC(C)(C)CC(Cl)C=O, CC(C)(C)CC(Cl)[C]=O + [H], 90.5
aminomethyl: CC(C)(C)CC(C=O)CN, CC(C)(C)CC([C]=O)CN + [H], 89.1
2-hydroxyethyl: CC(C)(C)CC(C=O)CCO, CC(C)(C)CC([C]=O)CCO + [H], 89.5
phenoxy: CC(C)(C)CC(C=O)Oc1ccccc1, CC(C)(C)CC([C]=O)Oc1ccccc1 + [H], 89.9
H: CC(C)(C)CCC=O, CC(C)(C)CC[C]=O + [H], 89.1
ethynyl: C#CC(C=O)CC(C)(C)C, C#CC([C]=O)CC(C)(C)C + [H], 90.7
bromo: CC(C)(C)CC(Br)C=O, CC(C)(C)CC(Br)[C]=O + [H], 91.3

Reduction of the peroxide with hydrogen with [H][H]

substituent: molecule, product, reaction enthalpy (kcal/mol)
4-pyridyl: COOCc1ccncc1, CO + OCc1ccncc1, -67.1
4-(trifluoromethyl)phenyl: COOCc1ccc(C(F)(F)F)cc1, CO + OCc1ccc(C(F)(F)F)cc1, -66.4
ethynyl: C#CCOOC, C#CCO + CO, -67.6
propynyl: CC#CCOOC, CC#CCO + CO, -67.5
4-fluorophenyl: COOCc1ccc(F)cc1, CO + OCc1ccc(F)cc1, -65.8
fluoro: COOCF, CO + OCF, -68.2
4-aminophenyl: COOCc1ccc(N)cc1, CO + Nc1ccc(CO)cc1, -66.5
4-cyanophenyl: COOCc1ccc(C#N)cc1, CO + N#Cc1ccc(CO)cc1, -66.7